Bonds broken and formed (computed, gas phase, 298.15 K, bond dissociation enthalpies in kJ/mol, ±2 kJ/mol):

C#Cc1cnc(C(C)C)cn1 + CCl → C + C#Cc1ncc(C(C)C)nc1Cl: ΔH -22 kJ/mol
  broken: H-C in C#Cc1cnc(C(C)C)cn1 450, C-Cl in CCl 350
  formed: H-C in C 438, C-Cl in C#Cc1ncc(C(C)C)nc1Cl 384

CCC=CCCO + Br → OCCC=CCBr + C: ΔH 5 kJ/mol
  broken: C-C in CCC=CCCO 316, Br-H in Br 365
  formed: C-Br in OCCC=CCBr 238, C-H in C 438

CC(=O)Oc1cocc1F + [H][H] → CC(=O)Oc1ccoc1 + F: ΔH -113 kJ/mol
  broken: C-F in CC(=O)Oc1cocc1F 529, H-H in [H][H] 435
  formed: C-H in CC(=O)Oc1ccoc1 507, F-H in F 570

C=NCCN + Br → NBr + C=NCC: ΔH 84 kJ/mol
  broken: N-C in C=NCCN 365, Br-H in Br 365
  formed: N-Br in NBr 218, C-H in C=NCC 428